Calculated positions (Å), a relaxed molecule. Atoms in no particular order

{"atoms": ["C", "H", "O", "H", "S", "C", "H", "H", "H", "H", "C", "C", "H", "C", "H", "C", "O", "H", "C", "C", "H"],
 "positions": [[0.114, 1.027, -0.205], [-2.184, -1.615, 1.865], [-0.727, 0.557, 0.884], [2.849, 1.368, -0.15], [-4.372, -0.639, 1.54], [1.481, -1.013, -1.239], [-4.358, -1.016, 0.257], [2.917, -1.781, -2.569], [1.536, -2.84, -2.282], [0.396, 2.916, 0.851], [0.867, -0.088, -0.772], [0.959, 2.12, 0.377], [2.783, -2.658, -1.044], [-1.875, -0.034, 0.51], [2.831, 2.993, 0.744], [2.286, 2.162, 0.321], [-2.256, -0.126, -0.625], [-0.55, 1.434, -0.97], [2.218, -2.134, -1.813], [-2.577, -0.609, 1.716], [-2.337, -0.023, 2.598]]}

SMILES: C=C[C@@H](C#CC)OC(=O)CS